## Computed conformers (gas phase, atoms numbered as in the SMILES, hydrogens last, ±0.1 kcal/mol)

### CCc1cc(C(C)C)cc(N(C)C)c1

| conformer | shape | energy above the lowest (kcal/mol) |
| --- | --- | --- |
| 1 | C1-C2-C3-C4 89°; C4-C5-C6-C7 -117°; C9-C10-N11-C12 19° | 0.00 |
| 2 | C1-C2-C3-C4 -83°; C4-C5-C6-C7 -112°; C9-C10-N11-C12 163° | 0.03 |
| 3 | C1-C2-C3-C4 89°; C4-C5-C6-C7 -118°; C9-C10-N11-C12 1° | 0.33 |
| 4 | C1-C2-C3-C4 -157°; C4-C5-C6-C7 -120°; C9-C10-N11-C12 -163° | 0.90 |
| 5 | C1-C2-C3-C4 -174°; C4-C5-C6-C7 63°; C9-C10-N11-C12 18° | 0.92 |

### N#CC(N)(C#N)CC1CCC1

| conformer | shape | energy above the lowest (kcal/mol) |
| --- | --- | --- |
| 1 | C2-C3-N4-H12 61°; C2-C3-C7-C8 59°; C3-C7-C8-C9 179° | 0.00 |
| 2 | C2-C3-N4-H12 -58°; C2-C3-C7-C8 -61°; C3-C7-C8-C9 -78° | 0.22 |
| 3 | C2-C3-N4-H12 -61°; C2-C3-C7-C8 63°; C3-C7-C8-C9 -174° | 1.54 |
| 4 | C2-C3-N4-H12 -63°; C2-C3-C7-C8 -58°; C3-C7-C8-C9 179° | 1.96 |
| 5 | C2-C3-N4-H12 60°; C2-C3-C7-C8 179°; C3-C7-C8-C9 -178° | 2.34 |

### COC(=O)[C@@H]1CCc2nc[nH]c2[C@@H]1N(N)CCc1ncccn1

| conformer | shape | energy above the lowest (kcal/mol) |
| --- | --- | --- |
| 1 | C1-O2-C3-O4 0°; O2-C3-C5-C6 44°; C12-C13-N14-N15 177°; C13-N14-N15-H35 91°; C13-N14-C16-C17 159°; hydrogen bond N11-H···N23 2.06 Å | 0.00 |
| 2 | C1-O2-C3-O4 5°; O2-C3-C5-C6 -171°; C12-C13-N14-N15 -50°; C13-N14-N15-H35 -158°; C13-N14-C16-C17 67°; hydrogen bond N11-H···N19 2.13 Å | 0.38 |
| 3 | C1-O2-C3-O4 -3°; O2-C3-C5-C6 33°; C12-C13-N14-N15 -166°; C13-N14-N15-H35 -43°; C13-N14-C16-C17 -168°; hydrogen bond N11-H···N19 1.93 Å; hydrogen bond N15-H···O4 2.09 Å | 1.93 |
| 4 | C1-O2-C3-O4 3°; O2-C3-C5-C6 -177°; C12-C13-N14-N15 -25°; C13-N14-N15-H35 -150°; C13-N14-C16-C17 -63°; hydrogen bond N11-H···N19 2.05 Å | 2.20 |
| 5 | C1-O2-C3-O4 -1°; O2-C3-C5-C6 -1°; C12-C13-N14-N15 -21°; C13-N14-N15-H35 88°; C13-N14-C16-C17 -62°; hydrogen bond N11-H···N19 2.06 Å | 2.25 |

### C=CC[C@@H](CC)N=O

| conformer | shape | energy above the lowest (kcal/mol) |
| --- | --- | --- |
| 1 | C1-C2-C3-C4 -118°; C2-C3-C4-C5 68°; C3-C4-C5-C6 -176°; C3-C4-N7-O8 116° | 0.00 |
| 2 | C1-C2-C3-C4 118°; C2-C3-C4-C5 176°; C3-C4-C5-C6 -177°; C3-C4-N7-O8 119° | 0.12 |
| 3 | C1-C2-C3-C4 -121°; C2-C3-C4-C5 62°; C3-C4-C5-C6 56°; C3-C4-N7-O8 -5° | 0.49 |
| 4 | C1-C2-C3-C4 111°; C2-C3-C4-C5 66°; C3-C4-C5-C6 -178°; C3-C4-N7-O8 116° | 0.56 |
| 5 | C1-C2-C3-C4 119°; C2-C3-C4-C5 -54°; C3-C4-C5-C6 -172°; C3-C4-N7-O8 122° | 0.71 |